Effects of one substituent, calculated (gas phase, 298.15 K, from a machine-learned potential, ±0.6 kcal/mol)

Addition of bromine to the C=C bond with BrBr:

substituent      molecule                product                      reaction enthalpy (kcal/mol)
2-oxopropyl      CC(=O)CC1C=CNC=C1       CC(=O)CC1C=CNC(Br)C1Br       -28.1
4-methoxyphenyl  COc1ccc(C2C=CNC=C2)cc1  COc1ccc(C2C=CNC(Br)C2Br)cc1  -26.9
4-fluorophenyl   Fc1ccc(C2C=CNC=C2)cc1   Fc1ccc(C2C=CNC(Br)C2Br)cc1   -26.5
oxiranyl         C1=CC(C2CO2)C=CN1       BrC1NC=CC(C2CO2)C1Br         -26.5
2-thienyl        C1=CC(c2cccs2)C=CN1     BrC1NC=CC(c2cccs2)C1Br       -26.2
carboxymethyl    O=C(O)CC1C=CNC=C1       O=C(O)CC1C=CNC(Br)C1Br       -25.8
hydroxymethyl    OCC1C=CNC=C1            OCC1C=CNC(Br)C1Br            -25.6
dimethylamino    CN(C)C1C=CNC=C1         CN(C)C1C=CNC(Br)C1Br         -22.7

Bond dissociation enthalpy:

substituent      molecule                           product                                  bond dissociation enthalpy (kcal/mol)
methyl           CCC(=O)Nc1cccc(C(F)(F)F)c1         CCC([NH])=O + FC(F)(F)c1c[c]ccc1         110.2
hydroxymethyl    O=C(CCO)Nc1cccc(C(F)(F)F)c1        [NH]C(=O)CCO + FC(F)(F)c1c[c]ccc1        111.3
trifluoromethyl  O=C(CC(F)(F)F)Nc1cccc(C(F)(F)F)c1  [NH]C(=O)CC(F)(F)F + FC(F)(F)c1c[c]ccc1  111.6
vinyl            C=CCC(=O)Nc1cccc(C(F)(F)F)c1       C=CCC([NH])=O + FC(F)(F)c1c[c]ccc1       112.4
amino            NCC(=O)Nc1cccc(C(F)(F)F)c1         [NH]C(=O)CN + FC(F)(F)c1c[c]ccc1         113.2
carboxy          O=C(O)CC(=O)Nc1cccc(C(F)(F)F)c1    [NH]C(=O)CC(=O)O + FC(F)(F)c1c[c]ccc1    113.4
ethynyl          C#CCC(=O)Nc1cccc(C(F)(F)F)c1       C#CCC([NH])=O + FC(F)(F)c1c[c]ccc1       113.5
dimethylamino    CN(C)CC(=O)Nc1cccc(C(F)(F)F)c1     CN(C)CC([NH])=O + FC(F)(F)c1c[c]ccc1     115.5

substituent        molecule                     product                            bond dissociation enthalpy (kcal/mol)
benzyl             C=C(C)C(N)(O)CCc1ccccc1      C=C(C)[C](N)CCc1ccccc1 + [OH]      80.6
dimethylphosphino  C=C(C)C(N)(O)CP(C)C          C=C(C)[C](N)CP(C)C + [OH]          80.7
H                  C=C(C)C(C)(N)O               C=C(C)[C](C)N + [OH]               81.2
phenyl             C=C(C)C(N)(O)Cc1ccccc1       C=C(C)[C](N)Cc1ccccc1 + [OH]       82.0
cyano              C=C(C)C(N)(O)CC#N            C=C(C)[C](N)CC#N + [OH]            82.0
4-cyanophenyl      C=C(C)C(N)(O)Cc1ccc(C#N)cc1  C=C(C)[C](N)Cc1ccc(C#N)cc1 + [OH]  82.2
acetyl             C=C(C)C(N)(O)CC(C)=O         C=C(C)[C](N)CC(C)=O + [OH]         82.7
methoxy            C=C(C)C(N)(O)COC             C=C(C)[C](N)COC + [OH]             82.9